**Bond dissociation enthalpies, computed (isolated molecules, 298.15 K, from a machine-learned potential, ±0.03 eV)**

**O=C(Cc1ccco1)CC(O)[N+](=O)[O-]**

bond	radicals formed	bond dissociation enthalpy (eV)
C-H	O=C(Cc1c[c]co1)CC(O)[N+](=O)[O-] + [H]	5.222
C-H	O=C(Cc1[c]cco1)CC(O)[N+](=O)[O-] + [H]	5.220
C-H	O=C(Cc1cc[c]o1)CC(O)[N+](=O)[O-] + [H]	5.214
O-H	[O]C(CC(=O)Cc1ccco1)[N+](=O)[O-] + [H]	4.776
C-C	[CH2]C(=O)CC(O)[N+](=O)[O-] + [c]1ccco1	4.601
C-O	O=C(C[CH][N+](=O)[O-])Cc1ccco1 + [OH]	4.175
C-H	O=C([CH]C(O)[N+](=O)[O-])Cc1ccco1 + [H]	4.127
C-C	O=[C]Cc1ccco1 + [CH2]C(O)[N+](=O)[O-]	3.778
C-H	O=C(C[C](O)[N+](=O)[O-])Cc1ccco1 + [H]	3.726
C-H	O=C([CH]c1ccco1)CC(O)[N+](=O)[O-] + [H]	3.482
C-C	[CH2]C(=O)Cc1ccco1 + O=[N+]([O-])[CH]O	3.229
C-C	O=[C]CC(O)[N+](=O)[O-] + [CH2]c1ccco1	3.093
C-N	O=C(C[CH]O)Cc1ccco1 + O=[N+][O-]	2.574

**O=C(Cc1cccs1)CC(O)C(=O)O**

bond	radicals formed	bond dissociation enthalpy (eV)
C-H	O=C(Cc1cc[c]s1)CC(O)C(=O)O + [H]	5.110
C-H	O=C(Cc1[c]ccs1)CC(O)C(=O)O + [H]	5.020
C-H	O=C(Cc1c[c]cs1)CC(O)C(=O)O + [H]	5.016
O-H	[O]C(=O)C(O)CC(=O)Cc1cccs1 + [H]	4.825
C-O	O=[C]C(O)CC(=O)Cc1cccs1 + [OH]	4.784
O-H	[O]C(CC(=O)Cc1cccs1)C(=O)O + [H]	4.718
C-C	[CH2]C(=O)CC(O)C(=O)O + [c]1cccs1	4.402
C-H	O=C([CH]C(O)C(=O)O)Cc1cccs1 + [H]	3.995
C-O	O=C(O)[CH]CC(=O)Cc1cccs1 + [OH]	3.908
C-C	O=C(C[CH]O)Cc1cccs1 + O=[C]O	3.825
C-C	O=[C]Cc1cccs1 + [CH2]C(O)C(=O)O	3.775
C-H	O=C(C[C](O)C(=O)O)Cc1cccs1 + [H]	3.674
C-H	O=C([CH]c1cccs1)CC(O)C(=O)O + [H]	3.558
C-C	O=[C]CC(O)C(=O)O + [CH2]c1cccs1	3.102
C-C	[CH2]C(=O)Cc1cccs1 + O=C(O)[CH]O	3.077

**O=C(O)CC(=O)CC(O)Cc1ccccc1**

bond	radicals formed	bond dissociation enthalpy (eV)
C-H	O=C(O)CC(=O)CC(O)Cc1cc[c]cc1 + [H]	4.900
C-H	O=C(O)CC(=O)CC(O)Cc1c[c]ccc1 + [H]	4.882
C-H	O=C(O)CC(=O)CC(O)Cc1[c]cccc1 + [H]	4.854
O-H	[O]C(=O)CC(=O)CC(O)Cc1ccccc1 + [H]	4.784
C-O	O=[C]CC(=O)CC(O)Cc1ccccc1 + [OH]	4.739
O-H	[O]C(CC(=O)CC(=O)O)Cc1ccccc1 + [H]	4.654
C-C	[CH2]C(O)CC(=O)CC(=O)O + [c]1ccccc1	4.535
C-O	O=C(O)CC(=O)C[CH]Cc1ccccc1 + [OH]	4.171
C-H	O=C(O)CC(=O)C[C](O)Cc1ccccc1 + [H]	4.043
C-H	O=C(O)CC(=O)[CH]C(O)Cc1ccccc1 + [H]	3.999
C-H	O=C(O)[CH]C(=O)CC(O)Cc1ccccc1 + [H]	3.935
C-H	O=C(O)CC(=O)CC(O)[CH]c1ccccc1 + [H]	3.853
C-C	O=[C]CC(=O)O + [CH2]C(O)Cc1ccccc1	3.787
C-C	O=[C]O + [CH2]C(=O)CC(O)Cc1ccccc1	3.662
C-C	[CH2]C(=O)CC(=O)O + O[CH]Cc1ccccc1	3.595
C-C	[CH2]C(=O)O + O=[C]CC(O)Cc1ccccc1	3.421
C-C	O=C(O)CC(=O)C[CH]O + [CH2]c1ccccc1	3.203